**Computed enthalpies of isomers of C9H13N (gas phase, 298.15 K, ±0.8 kJ/mol)**

| isomer | relative enthalpy (kJ/mol) |
| --- | --- |
| CC#C[C@H]1C=CCC[C@@H]1N | 0.0 |
| CC#C[C@H]1C=CCC[C@H]1N | 2.3 |